**Calculated conformers of CC(=O)c1nnnn1[Si](C)(C)CC(=O)Nc1cc(O)cnn1 (isolated molecules, atoms numbered as in the SMILES, hydrogens last, ±0.1 kcal/mol)**

| conformer | shape | relative energy (kcal/mol) |
| --- | --- | --- |
| 1 | C1-C2-C4-N5 4°; N7-N8-Si9-C10 -115°; N8-Si9-C12-C13 145°; Si9-C12-C13-O14 86°; C12-C13-N15-C16 173°; hydrogen bond N15-H···O3 2.13 Å | 0.00 |
| 2 | C1-C2-C4-N5 -5°; N7-N8-Si9-C10 116°; N8-Si9-C12-C13 -145°; Si9-C12-C13-O14 -84°; C12-C13-N15-C16 -173°; hydrogen bond N15-H···O3 2.15 Å | 0.70 |
| 3 | C1-C2-C4-N5 19°; N7-N8-Si9-C10 112°; N8-Si9-C12-C13 38°; Si9-C12-C13-O14 -87°; C12-C13-N15-C16 -173° | 0.82 |
| 4 | C1-C2-C4-N5 1°; N7-N8-Si9-C10 116°; N8-Si9-C12-C13 172°; Si9-C12-C13-O14 70°; C12-C13-N15-C16 176° | 1.70 |
| 5 | C1-C2-C4-N5 0°; N7-N8-Si9-C10 117°; N8-Si9-C12-C13 170°; Si9-C12-C13-O14 26°; C12-C13-N15-C16 -179° | 1.83 |